**Interaction energies (computed, isolated molecules, molecules kept rigid in the shapes that they have in contact, zero with the same shapes far apart, ±0.1 kcal/mol)**

c1ccncc1 (pyridine) and C#N (hydrogen cyanide), N···H

distance (Å): energy (kcal/mol)
1.66: -3.5
1.86: -6.5
2.06: -7.2
2.26: -6.8
2.46: -6.0
2.76: -4.8
3.06: -3.7
3.56: -2.4
4.06: -1.6
5.06: -0.9
6.06: -0.5
8.06: -0.2

CN(C)CO[SiH3] and CF (fluoromethane), C···C

3.15: -1.4
3.35: -2.8
3.55: -3.2
3.75: -3.0
3.95: -2.6
4.25: -2.0
4.55: -1.5
5.05: -0.9
5.55: -0.5
6.55: -0.2
7.55: -0.1
9.55: 0.0

CN(CO)N=O and COC (dimethyl ether), H···O

1.39: -1.4
1.59: -7.4
1.79: -8.7
1.99: -8.1
2.19: -6.8
2.49: -4.9
2.79: -3.4
3.29: -1.8
3.79: -1.0
4.79: -0.3
5.79: -0.1
7.79: 0.0

N#CC[SiH2]CF and CSC (dimethyl sulfide), Si···S

3.04: -4.1
3.24: -6.0
3.44: -6.5
3.64: -6.2
3.84: -5.6
4.14: -4.4
4.44: -3.4
4.94: -2.2
5.44: -1.3
6.44: -0.6
7.44: -0.3
9.44: -0.1